Bond dissociation enthalpies (computed, gas phase, 298.15 K, ±0.5 kcal/mol)

**CC(=O)c1ccnc(N)n1**

bond	radicals formed	bond dissociation enthalpy (kcal/mol)
C-H	CC(=O)c1[c]cnc(N)n1 + hydrogen atom, [H]	117.6
C-N	CC(=O)c1ccn[c]n1 + amino radical, [NH2]	111.6
C-H	CC(=O)c1c[c]nc(N)n1 + hydrogen atom, [H]	106.9
N-H	CC(=O)c1ccnc([NH])n1 + hydrogen atom, [H]	103.9
C-H	[CH2]C(=O)c1ccnc(N)n1 + hydrogen atom, [H]	95.5
C-C	acetyl radical, C[C]=O + Nc1n[c]ccn1	92.0
C-C	methyl radical, [CH3] + Nc1nccc([C]=O)n1	88.8

**CC(=O)c1nccc(Br)n1**

bond	radicals formed	bond dissociation enthalpy (kcal/mol)
C-H	CC(=O)c1nc[c]c(Br)n1 + hydrogen atom, [H]	115.7
C-H	CC(=O)c1n[c]cc(Br)n1 + hydrogen atom, [H]	107.1
C-H	[CH2]C(=O)c1nccc(Br)n1 + hydrogen atom, [H]	95.4
C-C	acetyl radical, C[C]=O + Brc1ccn[c]n1	91.2
C-C	methyl radical, [CH3] + O=[C]c1nccc(Br)n1	86.7
C-Br	CC(=O)c1n[c]ccn1 + bromine atom, [Br]	76.1

**CC(=O)c1nccc(C(C)(C)C)n1**

bond	radicals formed	bond dissociation enthalpy (kcal/mol)
C-H	CC(=O)c1nc[c]c(C(C)(C)C)n1 + hydrogen atom, [H]	113.4
C-H	CC(=O)c1n[c]cc(C(C)(C)C)n1 + hydrogen atom, [H]	106.7
C-H	[CH2]C(C)(C)c1ccnc(C(C)=O)n1 + hydrogen atom, [H]	102.4
C-C	CC(=O)c1n[c]ccn1 + tert-butyl radical, C[C](C)C	97.0
C-H	[CH2]C(=O)c1nccc(C(C)(C)C)n1 + hydrogen atom, [H]	95.4
C-C	acetyl radical, C[C]=O + CC(C)(C)c1ccn[c]n1	91.0
C-C	methyl radical, [CH3] + CC(C)(C)c1ccnc([C]=O)n1	86.5
C-C	C[C](C)c1ccnc(C(C)=O)n1 + methyl radical, [CH3]	76.6

**CC(=O)c1nccc(C(F)(F)F)n1**

bond	radicals formed	bond dissociation enthalpy (kcal/mol)
C-F	CC(=O)c1nccc([C](F)F)n1 + fluorine atom, [F]	117.7
C-H	CC(=O)c1nc[c]c(C(F)(F)F)n1 + hydrogen atom, [H]	116.1
C-H	CC(=O)c1n[c]cc(C(F)(F)F)n1 + hydrogen atom, [H]	107.2
C-C	CC(=O)c1n[c]ccn1 + F[C](F)F	101.6
C-H	[CH2]C(=O)c1nccc(C(F)(F)F)n1 + hydrogen atom, [H]	95.5
C-C	acetyl radical, C[C]=O + FC(F)(F)c1ccn[c]n1	91.5
C-C	methyl radical, [CH3] + O=[C]c1nccc(C(F)(F)F)n1	87.0

**CC(=O)c1nccc(C2CC2)n1**

bond	radicals formed	bond dissociation enthalpy (kcal/mol)
C-H	CC(=O)c1nc[c]c(C2CC2)n1 + hydrogen atom, [H]	114.3
C-C	CC(=O)c1n[c]ccn1 + [CH]1CC1	112.1
C-H	CC(=O)c1nccc(C2[CH]C2)n1 + hydrogen atom, [H]	109.2
C-H	CC(=O)c1n[c]cc(C2CC2)n1 + hydrogen atom, [H]	107.1
C-H	CC(=O)c1nccc([C]2CC2)n1 + hydrogen atom, [H]	102.9
C-H	[CH2]C(=O)c1nccc(C2CC2)n1 + hydrogen atom, [H]	96.3
C-C	acetyl radical, C[C]=O + [c]1nccc(C2CC2)n1	91.1
C-C	methyl radical, [CH3] + O=[C]c1nccc(C2CC2)n1	86.5

**CC(=O)c1nccc(CO)n1**

bond	radicals formed	bond dissociation enthalpy (kcal/mol)
C-H	CC(=O)c1nc[c]c(CO)n1 + hydrogen atom, [H]	114.7
C-H	CC(=O)c1n[c]cc(CO)n1 + hydrogen atom, [H]	107.9
O-H	CC(=O)c1nccc(C[O])n1 + hydrogen atom, [H]	106.8
C-C	CC(=O)c1n[c]ccn1 + [CH2]O	97.7
C-H	[CH2]C(=O)c1nccc(CO)n1 + hydrogen atom, [H]	95.5
C-C	acetyl radical, C[C]=O + OCc1ccn[c]n1	91.8
C-C	methyl radical, [CH3] + O=[C]c1nccc(CO)n1	87.3
C-O	[CH2]c1ccnc(C(C)=O)n1 + hydroxyl radical, [OH]	85.7
C-H	CC(=O)c1nccc([CH]O)n1 + hydrogen atom, [H]	78.5

**CC(=O)c1nccc(Cc2ccccc2)n1**

bond	radicals formed	bond dissociation enthalpy (kcal/mol)
C-H	CC(=O)c1nc[c]c(Cc2ccccc2)n1 + hydrogen atom, [H]	114.3
C-H	CC(=O)c1nccc(Cc2cc[c]cc2)n1 + hydrogen atom, [H]	112.9
C-H	CC(=O)c1nccc(Cc2c[c]ccc2)n1 + hydrogen atom, [H]	112.6
C-H	CC(=O)c1nccc(Cc2[c]cccc2)n1 + hydrogen atom, [H]	112.4
C-H	CC(=O)c1n[c]cc(Cc2ccccc2)n1 + hydrogen atom, [H]	107.1
C-H	[CH2]C(=O)c1nccc(Cc2ccccc2)n1 + hydrogen atom, [H]	95.7
C-C	[CH2]c1ccnc(C(C)=O)n1 + phenyl radical, [c]1ccccc1	93.5
C-C	acetyl radical, C[C]=O + [c]1nccc(Cc2ccccc2)n1	91.1
C-C	CC(=O)c1n[c]ccn1 + benzyl radical, [CH2]c1ccccc1	87.9
C-C	methyl radical, [CH3] + O=[C]c1nccc(Cc2ccccc2)n1	86.6
C-H	CC(=O)c1nccc([CH]c2ccccc2)n1 + hydrogen atom, [H]	84.7